## Binding of pairs of molecules, calculated (isolated molecules, best geometry found, against the relaxed molecules far apart, ±0.4 kJ/mol)

pair,energy gained on contact (kJ/mol),closest contact
C=C(C)C1=CC1 with CCl,12,C···H 2.79 Å
N/N=C/Br with CCl,20,N···H 2.50 Å
Cl[C@@H]1COCO1 with C1CCOC1,25,H···H 2.48 Å
O=C/C=C/F with CCO,28,O···H 1.95 Å
O=[N+]([O-])CC=S with N#Cc1ccccc1,32,O···H 2.49 Å
C[C@@H](S)C#N with Oc1ccccc1,39,N···H 2.24 Å
C[N+](C)(C)C with Oc1ccccn1,44,H···O 2.39 Å
CC(=O)[O-] with O=CC=O,94,O···C 2.37 Å

19
C=C(C)C1=CC1 and CCl, energy gained on contact 12 kJ/mol
C 1.1925 -0.4866 1.4992
C 0.0070 -0.7087 0.9142
C -0.4534 -2.0592 0.4553
C -0.8861 0.3994 0.6868
C -2.0072 0.8849 0.2419
C -1.0478 1.8853 0.8352
H 1.8895 -1.2934 1.6755
H 1.4738 0.5103 1.8077
H 0.2830 -2.8233 0.6928
H -0.6117 -2.0573 -0.6231
H -1.3999 -2.3211 0.9287
H -2.9667 0.7498 -0.2191
H -0.4939 2.5482 0.1749
H -1.2515 2.3018 1.8171
C 1.2145 0.6392 -2.1556
Cl 1.6832 -1.0559 -2.4262
H 1.3912 1.1891 -3.0724
H 0.1648 0.6650 -1.8863
H 1.8187 1.0326 -1.3467

12
N/N=C/Br and CCl, energy gained on contact 20 kJ/mol
N 1.1623 -1.0539 -0.7349
N -0.1017 -1.6162 -0.7085
C -0.7905 -1.4180 0.3327
Br -2.5646 -2.0324 0.3994
H 1.7533 -1.6207 -1.3207
H 1.5728 -0.9135 0.1821
H -0.4643 -0.8943 1.2267
C -0.1965 1.9338 -0.0067
Cl 0.7464 1.6551 1.4829
H -0.0273 2.9566 -0.3204
H 0.1533 1.2311 -0.7550
H -1.2432 1.7723 0.2224

24
Cl[C@@H]1COCO1 and C1CCOC1, energy gained on contact 25 kJ/mol
Cl -0.1451 -0.6878 2.0546
C -1.4263 -1.0043 0.8010
C -1.9134 0.3138 0.1899
O -3.2289 0.4711 0.7151
C -3.3481 -0.4554 1.7584
O -2.5492 -1.5615 1.3798
H -0.9804 -1.6981 0.1025
H -1.2736 1.1468 0.4739
H -1.9736 0.2393 -0.8926
H -4.3787 -0.7831 1.8442
H -2.9741 -0.0423 2.7008
C 2.0056 1.3428 -0.4620
C 2.6837 -0.0176 -0.2220
C 1.7751 -1.0122 -0.9667
O 0.6110 -0.2861 -1.3558
C 1.0561 1.0383 -1.6111
H 2.7121 2.1354 -0.6987
H 1.4333 1.6378 0.4157
H 3.6928 -0.0392 -0.6287
H 2.7394 -0.2494 0.8383
H 2.2703 -1.4052 -1.8590
H 1.4520 -1.8455 -0.3468
H 1.5776 1.0788 -2.5745
H 0.1820 1.6838 -1.6565